Conformers, computed (gas phase, atoms numbered as in the SMILES, hydrogens last, ±0.4 kJ/mol)

**CS[C@@H]1CC[C@H](F)SC1**

conformer: shape, ΔE (kJ/mol)
1: C1-S2-C3-C4 -167°; S2 on C3 equatorial; F7 on C6 axial, 0.00
2: C1-S2-C3-C4 58°; S2 on C3 equatorial; F7 on C6 axial, 2.56
3: C1-S2-C3-C4 -74°; S2 on C3 equatorial; F7 on C6 axial, 2.84
4: C1-S2-C3-C4 -73°, 17.54
5: C1-S2-C3-C4 55°, 20.80

**C=C[C@@H](CN)O/C=C/[SiH3]**

1: C1-C2-C3-C4 106°; C2-C3-C4-N5 -180°; C3-C4-N5-H16 63°; C2-C3-O6-C7 77°; C3-O6-C7-C8 0°, 0.00
2: C1-C2-C3-C4 101°; C2-C3-C4-N5 -66°; C3-C4-N5-H16 55°; C2-C3-O6-C7 75°; C3-O6-C7-C8 0°, 2.58
3: C1-C2-C3-C4 120°; C2-C3-C4-N5 -177°; C3-C4-N5-H16 179°; C2-C3-O6-C7 72°; C3-O6-C7-C8 -177°, 2.84
4: C1-C2-C3-C4 -118°; C2-C3-C4-N5 62°; C3-C4-N5-H16 -56°; C2-C3-O6-C7 157°; C3-O6-C7-C8 0°, 3.36
5: C1-C2-C3-C4 106°; C2-C3-C4-N5 -71°; C3-C4-N5-H16 -174°; C2-C3-O6-C7 158°; C3-O6-C7-C8 0°, 4.24

**C=C[C@@H](CN)O/C=C\[SiH3]**

1: C1-C2-C3-C4 118°; C2-C3-C4-N5 -177°; C3-C4-N5-H16 179°; C2-C3-O6-C7 72°; C3-O6-C7-C8 172°, 0.00
2: C1-C2-C3-C4 111°; C2-C3-C4-N5 -66°; C3-C4-N5-H16 -173°; C2-C3-O6-C7 68°; C3-O6-C7-C8 179°, 3.55
3: C1-C2-C3-C4 114°; C2-C3-C4-N5 60°; C3-C4-N5-H16 -66°; C2-C3-O6-C7 66°; C3-O6-C7-C8 -180°, 3.63
4: C1-C2-C3-C4 119°; C2-C3-C4-N5 59°; C3-C4-N5-H16 63°; C2-C3-O6-C7 164°; C3-O6-C7-C8 157°, 6.32
5: C1-C2-C3-C4 106°; C2-C3-C4-N5 60°; C3-C4-N5-H16 -65°; C2-C3-O6-C7 163°; C3-O6-C7-C8 157°, 6.48

**C#Cc1cccc(CS(C)(=O)=O)c1**

1: C6-C7-C8-S9 70°; C7-C8-S9-C10 55°, 0.00
2: C6-C7-C8-S9 86°; C7-C8-S9-C10 180°, 6.20

**COc1c[nH]c(N(C)C)n1**

1: C1-O2-C3-C4 -179°; N5-C6-N7-C8 25°, 0.00
2: C1-O2-C3-C4 0°; N5-C6-N7-C8 27°, 1.33

**CN(C)Cc1nsnc1/C=C/c1c[nH]c2ccccc12**

1: C1-N2-C4-C5 -172°; N2-C4-C5-N6 -122°; N8-C9-C10-C11 -7°; C10-C11-C12-C13 170°, 0.00
2: C1-N2-C4-C5 170°; N2-C4-C5-N6 102°; N8-C9-C10-C11 -155°; C10-C11-C12-C13 11°, 5.03
3: C1-N2-C4-C5 -172°; N2-C4-C5-N6 -119°; N8-C9-C10-C11 -6°; C10-C11-C12-C13 -9°, 6.75
4: C1-N2-C4-C5 -175°; N2-C4-C5-N6 -122°; N8-C9-C10-C11 -1°; C10-C11-C12-C13 12°, 7.59